**Conformers of C=C/C=C(\[SiH3])C(=O)C=C (calculated, gas phase, atoms numbered as in the SMILES, hydrogens last, ±0.004 eV)**

{"conformer": "1", "shape": "C1-C2-C3-C4 179°; C3-C4-C6-O7 169°; C4-C6-C8-C9 172°", "energy_above_the_lowest_ev": 0.000}
{"conformer": "2", "shape": "C1-C2-C3-C4 -178°; C3-C4-C6-O7 -149°; C4-C6-C8-C9 30°", "energy_above_the_lowest_ev": 0.027}
{"conformer": "3", "shape": "C1-C2-C3-C4 -39°; C3-C4-C6-O7 -154°; C4-C6-C8-C9 -172°", "energy_above_the_lowest_ev": 0.163}

19
C=C/C=C(\[SiH3])C(=O)C=C conformer 1, 0.000 eV
C 1.78 -0.75 2.82
C 0.96 -1.12 1.82
C 0.50 -0.17 0.82
C -0.30 -0.45 -0.23
Si -1.04 -2.10 -0.73
C -0.65 0.60 -1.23
O -1.20 0.24 -2.26
C -0.35 2.04 -0.98
C -0.53 2.93 -1.95
H 2.12 -1.46 3.56
H 2.12 0.27 2.91
H 0.63 -2.14 1.75
H 0.88 0.83 0.95
H -0.42 -2.60 -1.97
H -0.77 -3.09 0.34
H -2.49 -1.97 -0.88
H -0.01 2.35 -0.01
H -0.33 3.98 -1.79
H -0.89 2.62 -2.93

19
C=C/C=C(\[SiH3])C(=O)C=C conformer 2, 0.027 eV
C 0.25 2.83 -1.42
C -0.38 1.67 -1.22
C 0.22 0.61 -0.42
C -0.32 -0.61 -0.20
Si -1.91 -1.31 -0.90
C 0.46 -1.65 0.54
O 0.27 -2.82 0.27
C 1.43 -1.31 1.61
C 1.34 -0.24 2.41
H -0.19 3.62 -2.01
H 1.23 3.02 -1.01
H -1.35 1.50 -1.65
H 1.19 0.84 -0.01
H -1.64 -2.16 -2.08
H -2.79 -0.21 -1.32
H -2.59 -2.09 0.14
H 2.18 -2.07 1.78
H 0.56 0.50 2.28
H 2.03 -0.11 3.23

19
C=C/C=C(\[SiH3])C(=O)C=C conformer 3, 0.163 eV
C -0.31 -3.02 -0.58
C -0.96 -1.95 -1.05
C -0.54 -0.57 -0.83
C -0.03 -0.05 0.31
Si 0.15 -0.91 1.97
C 0.52 1.32 0.31
O 1.38 1.60 1.14
C 0.05 2.34 -0.67
C 0.66 3.52 -0.77
H 0.61 -2.92 -0.01
H -0.66 -4.02 -0.78
H -1.82 -2.10 -1.68
H -0.64 0.08 -1.69
H -0.87 -1.97 2.08
H 1.48 -1.53 2.12
H -0.07 0.08 3.03
H -0.81 2.11 -1.28
H 1.52 3.74 -0.15
H 0.32 4.27 -1.47